Computed enthalpies of homolysis of FCC1C=COC1 (gas phase, 298.15 K, ±0.4 kcal/mol)

bond: radicals formed | enthalpy of homolysis (kcal/mol)
C-F: [F] + [CH2]C1C=COC1 | 113.0
C-C: [CH2]F + [CH]1C=COC1 | 74.2
C-H: F[CH]C1C=COC1 + [H] | 99.5
C-H: FC[C]1C=COC1 + [H] | 81.9
C-H: FCC1[C]=COC1 + [H] | 118.2
C-H: FCC1C=[C]OC1 + [H] | 115.4
C-H: FCC1[CH]OC=C1 + [H] | 93.9